Enthalpies of isomers (calculated, gas phase, 298.15 K)

C8H14N2O2S (±1 kJ/mol)

isomer: ΔH relative to the lowest isomer listed (kJ/mol)
- NC[C@@H]1CS[C@H]2CCC[C@]12[N+](=O)[O-]: 51
- NC[C@@H]1CS[C@@H]2CCC[C@@]12[N+](=O)[O-]: 48
- NC[C@@H]1CS[C@@H]2CCC[C@]12[N+](=O)[O-]: 4
- NC[C@@H]1CS[C@H]2CCC[C@@]12[N+](=O)[O-]: 0

C5H9BO5S (±2 kJ/mol)

- C[S@@](=O)/C(O)=C\C(=O)CB(O)O: 123
- CC(=O)OCOC(=S)CB(O)O: 39
- C[S@@](=O)CC(=O)/C=C(\O)B(O)O: 132
- COC(=O)CSC(=O)CB(O)O: 0
- C[S@@](=O)COC(=O)/C=C\B(O)O: 155

C14H18N6O3S (±4 kJ/mol)

- O=C(Oc1cnoc1CN[C@@H]1C[C@H]2SCCC[C@H]2N1)c1ncn[nH]1: 0
- O=S(=O)(c1ncn[nH]1)c1cccc(/N=C/C2CCNCC2)c1NO: 109
- CCOC[C@@H](C)n1nc(OCC)c2c(Oc3cnns3)ncnc21: 27

C10H17N7O4S2 (±1.4 kJ/mol)

- N[C@@H]1CN[C@@H]2OCN[C@@H]2[C@]2(S(=O)(=O)Nc3ncon3)CNS[C@@H]12: 23
- N[C@@H]1CN[C@@H]2OCN[C@@H]2[C@]2(S(=O)(=O)Nc3ncon3)CNS[C@H]12: 3
- N[C@@H]1CN[C@@H]2OCN[C@H]2[C@@]2(S(=O)(=O)Nc3ncon3)CNS[C@@H]12: 0
- N[C@@H]1CN[C@@H]2OCN[C@H]2[C@]2(S(=O)(=O)Nc3ncon3)CNS[C@@H]12: 35

C15H25NO2 (±1.2 kJ/mol)

- O=C(C1CCCCC1)[C@@H]1NCC[C@@H]2CCOC[C@H]21: 0
- O=C(C1CCCCC1)[C@@H]1NCC[C@@H]2CCOC[C@@H]21: 11
- O=C(C1CCCCC1)[C@@H]1NCC[C@H]2CCOC[C@@H]21: 15

C8H12O2S (±2 kJ/mol)

- C#C[C@@H]1CC[C@@H](S(C)(=O)=O)C1: 0
- C#CC[C@@H]1CC[C@H]1S(C)(=O)=O: 71

C17H31NS2 (±1.3 kJ/mol)

- C[C@@H]1CN(CCC[C@H]2CCCCSCC2)[C@@H]2CCS[C@@H]12: 35
- C[C@@H]1CN(CCC[C@@H]2CCCCSCC2)[C@H]2CCS[C@H]12: 46
- C[C@@H]1CN(CCC[C@@H]2CCCCSCC2)[C@@H]2CCS[C@H]12: 0
- C[C@@H]1CN(CCC[C@@H]2CCCCSCC2)[C@@H]2CCS[C@@H]12: 32

C9H15NO3 (±1 kJ/mol)

- CC(C)[C@@H]1C[C@@H]([N+](=O)[O-])CCC1=O: 0
- CC(C)[C@@H]1C[C@H]([N+](=O)[O-])CCC1=O: 1